Conformers (computed, isolated molecules, atoms numbered as in the SMILES, hydrogens last, machine-learned potential, ±0.1 kcal/mol):

**c1ncc2c(n1)C[C@H](CCC[C@H]1CCC[C@@H]3CCOC[C@H]13)CCN2**

conformer,shape,ΔE (kcal/mol)
1,C7-C8-C9-C10 179°; C8-C9-C10-C11 -55°; C9-C10-C11-C12 -178°; C10-C11-C12-C13 163°; C11 on C12 axial; C17 on C16 equatorial; C20 on C21 axial; C15 on C16 axial; C12 on C21 equatorial,0.00
2,C7-C8-C9-C10 177°; C8-C9-C10-C11 -59°; C9-C10-C11-C12 173°; C10-C11-C12-C13 57°; C11 on C12 axial; C17 on C16 equatorial; C20 on C21 axial; C15 on C16 axial; C12 on C21 equatorial,0.58
3,C7-C8-C9-C10 180°; C8-C9-C10-C11 -58°; C9-C10-C11-C12 -174°; C10-C11-C12-C13 176°,0.79
4,C7-C8-C9-C10 172°; C8-C9-C10-C11 -175°; C9-C10-C11-C12 -178°; C10-C11-C12-C13 -56°,1.28
5,C7-C8-C9-C10 -62°; C8-C9-C10-C11 179°; C9-C10-C11-C12 -178°; C10-C11-C12-C13 -55°,1.64

**O=C(O)/C=C/COC(F)(F)F**

conformer,shape,ΔE (kcal/mol)
1,O1-C2-O3-H12 0°; O1-C2-C4-C5 0°; C4-C5-C6-O7 0°; C5-C6-O7-C8 -180°; C6-O7-C8-F9 60°,0.00
2,O1-C2-O3-H12 0°; O1-C2-C4-C5 -180°; C4-C5-C6-O7 0°; C5-C6-O7-C8 180°; C6-O7-C8-F9 180°,0.56
3,O1-C2-O3-H12 0°; O1-C2-C4-C5 1°; C4-C5-C6-O7 -130°; C5-C6-O7-C8 -175°; C6-O7-C8-F9 -180°,1.12
4,O1-C2-O3-H12 0°; O1-C2-C4-C5 -179°; C4-C5-C6-O7 -130°; C5-C6-O7-C8 -174°; C6-O7-C8-F9 -180°,1.32
5,O1-C2-O3-H12 0°; O1-C2-C4-C5 0°; C4-C5-C6-O7 -136°; C5-C6-O7-C8 88°; C6-O7-C8-F9 -178°,1.65

**O=C(O)/C=C\COC(F)(F)F**

conformer,shape,ΔE (kcal/mol)
1,O1-C2-O3-H12 0°; O1-C2-C4-C5 0°; C4-C5-C6-O7 180°; C5-C6-O7-C8 179°; C6-O7-C8-F9 -180°,0.00
2,O1-C2-O3-H12 0°; O1-C2-C4-C5 -3°; C4-C5-C6-O7 -178°; C5-C6-O7-C8 91°; C6-O7-C8-F9 -178°,0.51

**CSc1cccc(O)n1**

conformer,shape,ΔE (kcal/mol)
1,C1-S2-C3-C4 180°; C6-C7-O8-H16 180°,0.00
2,C1-S2-C3-C4 180°; C6-C7-O8-H16 0°,4.11

**CS[C@H]1Cc2c([nH]c(OCC#N)c2OC(F)(F)F)N1**

conformer,shape,ΔE (kcal/mol)
1,C1-S2-C3-C4 -54°; N7-C8-O9-C10 -89°; C8-O9-C10-C11 68°; C8-C13-O14-C15 -108°; C13-O14-C15-F16 -179°,0.00
2,C1-S2-C3-C4 -63°; N7-C8-O9-C10 105°; C8-O9-C10-C11 -68°; C8-C13-O14-C15 -107°; C13-O14-C15-F16 -59°,1.11
3,C1-S2-C3-C4 -64°; N7-C8-O9-C10 -98°; C8-O9-C10-C11 69°; C8-C13-O14-C15 108°; C13-O14-C15-F16 -58°,1.59
4,C1-S2-C3-C4 171°; N7-C8-O9-C10 90°; C8-O9-C10-C11 -71°; C8-C13-O14-C15 -169°; C13-O14-C15-F16 57°,2.86
5,C1-S2-C3-C4 -54°; N7-C8-O9-C10 83°; C8-O9-C10-C11 -73°; C8-C13-O14-C15 -9°; C13-O14-C15-F16 65°,2.87

**CCc1ccncc1[C@H](O)c1nocc1N(C)C**

conformer,shape,ΔE (kcal/mol)
1,C1-C2-C3-C4 -73°; C7-C8-C9-O10 -113°; C8-C9-O10-H28 -147°; C8-C9-C11-N12 132°; C14-C15-N16-C17 -8°; hydrogen bond O10-H···N12 2.09 Å,0.00
2,C1-C2-C3-C4 80°; C7-C8-C9-O10 -118°; C8-C9-O10-H28 -145°; C8-C9-C11-N12 134°; C14-C15-N16-C17 118°; hydrogen bond O10-H···N12 2.08 Å,0.23
3,C1-C2-C3-C4 -63°; C7-C8-C9-O10 -119°; C8-C9-O10-H28 -162°; C8-C9-C11-N12 -15°; C14-C15-N16-C17 -108°,0.73
4,C1-C2-C3-C4 87°; C7-C8-C9-O10 106°; C8-C9-O10-H28 -122°; C8-C9-C11-N12 124°; C14-C15-N16-C17 3°; hydrogen bond O10-H···N12 2.01 Å,0.87